Calculated forces (±0.009 eV/Å), one bond to hydrogen stretched or pressed. Atoms in the order of the SMILES, hydrogens last

molecule,bond,relaxed length (Å),length (Å),"force on H, away from its neighbour (eV/Å)",energy above the relaxed shape (eV)
C[Si](C)(C)/C=C/C=C\CC#N,C1–H12,1.091,1.004,3.699,0.148